**Computed conformers (isolated molecules, atoms numbered as in the SMILES, hydrogens last, ±0.1 kcal/mol)**

**NC(=O)CSSCCO**

conformer: shape | relative energy (kcal/mol)
- 1: H10-N1-C2-O3 13°; N1-C2-C4-S5 104°; C2-C4-S5-S6 -51°; C4-S5-S6-C7 111°; S5-S6-C7-C8 -53°; hydrogen bond O9-H···O3 1.93 Å | 0.00
- 2: H10-N1-C2-O3 12°; N1-C2-C4-S5 96°; C2-C4-S5-S6 -58°; C4-S5-S6-C7 -89°; S5-S6-C7-C8 58°; hydrogen bond N1-H···O9 2.13 Å | 0.29
- 3: H10-N1-C2-O3 11°; N1-C2-C4-S5 72°; C2-C4-S5-S6 -80°; C4-S5-S6-C7 -84°; S5-S6-C7-C8 -70° | 0.51
- 4: H10-N1-C2-O3 8°; N1-C2-C4-S5 94°; C2-C4-S5-S6 87°; C4-S5-S6-C7 -85°; S5-S6-C7-C8 -63° | 0.58
- 5: H10-N1-C2-O3 171°; N1-C2-C4-S5 105°; C2-C4-S5-S6 -129°; C4-S5-S6-C7 97°; S5-S6-C7-C8 -52°; hydrogen bond N1-H···O9 2.01 Å | 0.98

18
NC(=O)CSSCCO conformer 1, 0.00 kcal/mol
N -1.8211 -0.2054 1.3681
C -1.7059 0.0655 0.0466
O -1.6993 -0.8055 -0.8098
C -1.5995 1.5308 -0.2940
S 0.0961 2.0432 -0.7384
S 1.2410 1.3251 0.7864
C 2.2134 -0.0083 0.0102
C 1.4550 -1.0801 -0.7394
O 0.6918 -1.8865 0.1335
H -1.6944 -1.1654 1.6417
H -1.5300 0.4909 2.0298
H -2.1838 1.7245 -1.1921
H -1.9589 2.1615 0.5158
H 2.9429 0.4573 -0.6513
H 2.7465 -0.4472 0.8557
H 2.1960 -1.6990 -1.2543
H 0.8188 -0.6194 -1.4974
H -0.2085 -1.8820 -0.2111

18
NC(=O)CSSCCO conformer 2, 0.29 kcal/mol
N 1.0858 -0.7959 1.8705
C 1.9344 -1.1626 0.8755
O 3.1032 -1.4427 1.0520
C 1.2871 -1.2336 -0.4932
S 1.5302 0.2878 -1.4683
S 0.7244 1.7661 -0.3381
C -1.0172 1.8143 -0.8498
C -1.7647 0.5161 -0.6704
O -1.6464 0.0923 0.6843
H 1.5079 -0.5798 2.7566
H 0.2112 -0.3530 1.6331
H 1.8022 -1.9975 -1.0728
H 0.2278 -1.4681 -0.4257
H -1.4540 2.5938 -0.2231
H -1.0759 2.1270 -1.8910
H -2.8137 0.6777 -0.9289
H -1.3566 -0.2367 -1.3500
H -2.2857 -0.6052 0.8393

18
NC(=O)CSSCCO conformer 3, 0.51 kcal/mol
N -0.8624 -0.6923 -2.8304
C -1.9672 -0.2048 -2.2060
O -2.9882 0.0913 -2.7924
C -1.8619 -0.0956 -0.6966
S -0.7674 1.2454 -0.1358
S 1.0952 0.4452 -0.3354
C 1.2937 -0.4965 1.2073
C 1.4415 0.4059 2.4168
O 2.5890 1.2230 2.3332
H -0.8544 -0.6466 -3.8339
H 0.0172 -0.7204 -2.3436
H -2.8484 0.1615 -0.3171
H -1.5340 -1.0316 -0.2465
H 0.4504 -1.1779 1.3183
H 2.2029 -1.0808 1.0578
H 1.5679 -0.2083 3.3073
H 0.5336 1.0025 2.5416
H 2.4925 1.7798 1.5554

18
NC(=O)CSSCCO conformer 4, 0.58 kcal/mol
N -0.1761 -2.4388 1.7348
C -0.1238 -2.0191 0.4444
O 0.9172 -1.9505 -0.1803
C -1.4545 -1.6293 -0.1595
S -1.7532 0.1599 0.0109
S -0.8563 0.9648 -1.6247
C 0.8844 1.1768 -1.1405
C 1.0594 2.1469 0.0087
O 0.5678 3.4378 -0.2897
H 0.6923 -2.5894 2.2151
H -1.0195 -2.3760 2.2710
H -1.4603 -1.8789 -1.2167
H -2.2908 -2.1189 0.3400
H 1.3064 0.1991 -0.9191
H 1.3474 1.5765 -2.0449
H 0.5836 1.7411 0.9065
H 2.1223 2.2636 0.2151
H -0.3462 3.3342 -0.5711

**CN(C[C@@H]1CO1)C(=O)C[SiH3]**

- 1: C1-N2-C3-C4 89°; N2-C3-C4-C5 27°; C1-N2-C7-O8 179°; N2-C7-C9-Si10 -90° | 0.00
- 2: C1-N2-C3-C4 81°; N2-C3-C4-C5 27°; C1-N2-C7-O8 -175°; N2-C7-C9-Si10 90° | 0.11
- 3: C1-N2-C3-C4 82°; N2-C3-C4-C5 26°; C1-N2-C7-O8 -175°; N2-C7-C9-Si10 -176° | 0.14
- 4: C1-N2-C3-C4 -84°; N2-C3-C4-C5 145°; C1-N2-C7-O8 168°; N2-C7-C9-Si10 89° | 0.46

**O=C(C[C@@H]1CCC[C@@H]2CCCN[C@@H]2CC1)c1ccnnc1**

- 1: O1-C2-C3-C4 -104°; C2-C3-C4-C5 -171°; O1-C2-C16-C17 8°; C7 on C8 equatorial; C14 on C13 axial | 0.00
- 2: O1-C2-C3-C4 -9°; C2-C3-C4-C5 -71°; O1-C2-C16-C17 5°; C7 on C8 equatorial; C14 on C13 axial | 0.47
- 3: O1-C2-C3-C4 -105°; C2-C3-C4-C5 -171°; O1-C2-C16-C17 -168°; C7 on C8 equatorial; C14 on C13 axial | 0.50
- 4: O1-C2-C3-C4 101°; C2-C3-C4-C5 -70°; O1-C2-C16-C17 -1°; C7 on C8 equatorial; C14 on C13 axial | 0.67
- 5: O1-C2-C3-C4 -14°; C2-C3-C4-C5 -70°; O1-C2-C16-C17 -171°; C7 on C8 equatorial; C14 on C13 axial | 1.01

**O=C(C[C@@H]1CCC[C@@H]2CCCN[C@H]2CC1)c1ccnnc1**

- 1: O1-C2-C3-C4 107°; C2-C3-C4-C5 -58°; O1-C2-C16-C17 -8° | 0.00
- 2: O1-C2-C3-C4 108°; C2-C3-C4-C5 -58°; O1-C2-C16-C17 169° | 0.56
- 3: O1-C2-C3-C4 -11°; C2-C3-C4-C5 -71°; O1-C2-C16-C17 -176° | 0.59
- 4: O1-C2-C3-C4 -8°; C2-C3-C4-C5 -72°; O1-C2-C16-C17 -179° | 0.59
- 5: O1-C2-C3-C4 108°; C2-C3-C4-C5 -55°; O1-C2-C16-C17 168° | 0.75

**O=C(C[C@@H]1CCC[C@H]2CCCN[C@@H]2CC1)c1ccnnc1**

- 1: O1-C2-C3-C4 -112°; C2-C3-C4-C5 -174°; O1-C2-C16-C17 13°; C7 on C8 equatorial; C14 on C13 equatorial | 0.00
- 2: O1-C2-C3-C4 5°; C2-C3-C4-C5 -166°; O1-C2-C16-C17 0°; C7 on C8 equatorial; C14 on C13 equatorial | 1.24
- 3: O1-C2-C3-C4 62°; C2-C3-C4-C5 -170°; O1-C2-C16-C17 168°; C7 on C8 equatorial; C14 on C13 equatorial | 1.58
- 4: O1-C2-C3-C4 -7°; C2-C3-C4-C5 -71°; O1-C2-C16-C17 3°; C7 on C8 equatorial; C14 on C13 equatorial | 2.06
- 5: O1-C2-C3-C4 101°; C2-C3-C4-C5 -71°; O1-C2-C16-C17 0°; C7 on C8 equatorial; C14 on C13 equatorial | 2.23

**c1ccc([C@@H]2COCO2)cc1**

conformer: shape; relative energy (kcal/mol)
- 1: C3-C4-C5-C6 79°; 0.00
- 2: C3-C4-C5-C6 71°; 0.17
- 3: C3-C4-C5-C6 84°; 0.21